**Enthalpies of homolysis of Oc1ccc(C(F)(F)F)cn1 (computed, gas phase, 298.15 K, machine-learned potential, ±0.5 kcal/mol)**

bond  radicals formed                              enthalpy of homolysis (kcal/mol)
C-F   Oc1ccc([C](F)F)cn1 + fluorine atom, [F]      120.3
C-O   hydroxyl radical, [OH] + FC(F)(F)c1cc[c]nc1  116.2
C-H   Oc1[c]cc(C(F)(F)F)cn1 + hydrogen atom, [H]   115.5
C-H   Oc1c[c]c(C(F)(F)F)cn1 + hydrogen atom, [H]   114.1
C-C   Oc1cc[c]cn1 + F[C](F)F                       111.9
C-H   Oc1ccc(C(F)(F)F)[c]n1 + hydrogen atom, [H]   109.6
O-H   [O]c1ccc(C(F)(F)F)cn1 + hydrogen atom, [H]   99.8